Distorted molecules, calculated positions (Å) and forces (kcal/mol/Å, ±0.2). Atoms in the order of the SMILES, hydrogens last

CC(=O)[C@H]1CC[C@@H](C(F)(F)F)C1=O:

Energy above the relaxed shape: 200.4 kcal/mol

C1: at (1.449, -1.643, -2.011); force (-49.6, -114.3, 114.2)
C2: at (0.340, -0.830, -1.621); force (-148.3, 130.3, -70.5)
O3: at (-0.931, -0.796, -2.225); force (168.1, -22.0, 83.6)
C4: at (0.653, 0.488, -0.665); force (240.6, -135.6, -108.1)
C5: at (-0.165, 1.579, -0.742); force (-72.7, 79.9, -154.9)
C6: at (-1.155, 1.249, 0.186); force (36.3, -258.3, -61.4)
C7: at (-0.326, 0.672, 1.253); force (11.7, -53.0, 132.5)
C8: at (-1.145, -0.298, 2.122); force (-36.5, -32.6, 145.9)
F9: at (-0.334, -0.895, 3.417); force (-46.3, 53.4, -87.9)
F10: at (-1.646, -1.466, 1.652); force (22.9, 64.6, -2.4)
F11: at (-2.312, 0.408, 2.821); force (78.1, -44.1, -53.7)
C12: at (0.853, -0.130, 0.684); force (-14.8, -40.6, 15.1)
O13: at (1.508, -1.101, 1.151); force (-44.7, 85.2, -41.5)
H14: at (1.729, -2.221, -0.911); force (-8.8, 39.9, -57.2)
H15: at (2.362, -1.469, -2.430); force (45.4, 36.8, -27.3)
H16: at (0.929, -2.476, -2.423); force (3.2, -19.7, -29.4)
H17: at (1.923, 0.844, -1.015); force (-79.7, -30.8, 12.3)
H18: at (0.312, 2.480, -0.519); force (19.8, 33.8, 8.2)
H19: at (-0.677, 1.732, -1.934); force (38.5, -11.6, 78.6)
H20: at (-1.670, 1.893, 0.520); force (-166.8, 201.5, 96.0)
H21: at (-1.840, 0.313, -0.215); force (34.0, 57.2, 16.3)
H22: at (0.239, 1.443, 1.891); force (-30.4, -20.3, -8.3)

Bond to hydrogen, length, relaxed length, force on H away from its neighbour:
C1–H14 1.274 1.089 -69.4
C1–H15 1.020 1.090 58.2
C1–H16 1.065 1.086 25.2
C4–H17 1.365 1.090 -85.4
C5–H18 1.044 1.091 40.0
C5–H19 1.306 1.086 -88.2
C6–H20 0.890 1.086 278.5
C6–H21 1.227 1.090 -67.9
C7–H22 1.149 1.093 -33.2

C=C/C=C(\C)NC(C)=O:

Energy above the relaxed shape: 43.8 kcal/mol

C1: at (-1.517, -2.655, 1.986); force (-0.8, -0.1, 0.1)
C2: at (-1.628, -1.566, 1.212); force (0.4, -0.1, 0.5)
C3: at (-0.480, -0.895, 0.634); force (-0.5, 0.1, 0.2)
C4: at (-0.543, 0.201, -0.147); force (-1.8, 0.4, -2.9)
C5: at (-1.795, 0.911, -0.562); force (-0.5, -1.0, 0.3)
N6: at (0.594, 0.833, -0.687); force (-31.8, -23.1, 10.8)
C7: at (1.923, 0.535, -0.519); force (-62.6, -0.8, 16.5)
C8: at (2.560, 1.654, -1.168); force (187.0, -81.7, -2.6)
O9: at (2.331, -0.405, 0.131); force (12.6, 10.4, -9.7)
H10: at (-2.388, -3.134, 2.407); force (0.4, 0.1, -0.2)
H11: at (-0.549, -3.083, 2.209); force (0.3, -0.1, 0.1)
H12: at (-2.619, -1.175, 1.019); force (0.0, 0.0, -0.1)
H13: at (0.492, -1.308, 0.854); force (0.0, -0.3, 0.0)
H14: at (-2.684, 0.436, -0.167); force (-0.3, 0.2, -0.1)
H15: at (-1.878, 0.929, -1.651); force (0.0, 0.1, 0.3)
H16: at (-1.779, 1.945, -0.211); force (-0.1, 0.4, 0.0)
H17: at (0.402, 1.641, -1.252); force (-1.3, -1.4, 1.6)
H18: at (2.483, 1.820, -2.177); force (-28.3, 16.6, -49.0)
H19: at (2.956, 2.404, -0.577); force (-1.7, 42.4, 28.5)
H20: at (3.826, 1.049, -1.304); force (-70.9, 37.8, 5.9)

Bond to hydrogen, length, relaxed length, force on H away from its neighbour:
C1–H10 1.080 1.080 -0.4
C1–H11 1.082 1.082 0.3
C2–H12 1.083 1.083 0.0
C3–H13 1.079 1.079 0.1
C5–H14 1.083 1.083 0.1
C5–H15 1.092 1.092 -0.3
C5–H16 1.092 1.092 0.4
N6–H17 1.004 1.004 -1.8
C8–H18 1.025 1.089 53.0
C8–H19 1.034 1.090 46.4
C8–H20 1.410 1.084 -80.5